## Computed bonds broken and formed (isolated molecules, 298.15 K, bond dissociation enthalpies in kJ/mol, from a machine-learned potential, ±2 kJ/mol)

C=Cc1cc(OC(C)=O)cc(C(F)(F)F)n1 + hydrogen ([H][H]) -> fluoroform (FC(F)F) + C=Cc1cc(OC(C)=O)ccn1; broken C-C in C=Cc1cc(OC(C)=O)cc(C(F)(F)F)n1 435, H-H in hydrogen ([H][H]) 435; formed C-H in fluoroform (FC(F)F) 446, C-H in C=Cc1cc(OC(C)=O)ccn1 448; ΔH 870 - 894 = -24 kJ/mol

C#CCC=NCOC(C)=O + chloromethane (CCl) -> CC=NCOC(C)=O + chloromethylacetylene (C#CCCl); broken C-C in C#CCC=NCOC(C)=O 333, C-Cl in chloromethane (CCl) 350; formed C-C in CC=NCOC(C)=O 387, C-Cl in chloromethylacetylene (C#CCCl) 291; ΔH 683 - 678 = 5 kJ/mol

CNC(=O)Cc1ccc(N)cc1 + bromine (BrBr) -> Nc1ccc(CC(=O)Br)cc1 + CNBr; broken C-N in CNC(=O)Cc1ccc(N)cc1 410, Br-Br in bromine (BrBr) 192; formed C-Br in Nc1ccc(CC(=O)Br)cc1 292, N-Br in CNBr 207; ΔH 602 - 499 = 103 kJ/mol